Geometry (computed, isolated molecules, Å, at the energy minimum):

30
C12H15NOS
C 2.6261 -1.0665 -1.8950
C 0.2684 -0.6493 -1.2807
C 1.6909 -0.1905 -1.3463
C 3.9636 -0.7024 -1.9693
S -1.1998 -1.1331 2.5263
H -2.2207 -0.8981 -1.0402
H -1.1762 -2.4428 0.5583
O -0.1566 -1.5278 -2.0137
N -0.5155 -0.0117 -0.3612
C -1.8554 -0.5016 -0.0938
H -2.8350 -2.0629 1.0381
H 4.6864 -1.3891 -2.3865
H 5.4140 0.8307 -1.5707
H 2.2830 -2.0252 -2.2560
H -0.0341 0.4136 0.4141
C -1.8320 -1.6501 0.9147
C -2.3984 0.1872 2.8275
H -1.4147 1.7041 1.6731
H -2.1237 0.6279 3.7845
H -3.1134 2.0161 1.9673
C 3.4411 1.4300 -0.9784
C -2.7680 0.6338 0.3622
H -2.7651 1.4127 -0.4004
H 3.7533 2.4065 -0.6364
H 1.3802 1.7675 -0.5055
H -3.3902 -0.2574 2.9349
C 2.1028 1.0630 -0.8942
C 4.3733 0.5457 -1.5094
H -3.7866 0.2402 0.4179
C -2.3978 1.2294 1.7185

Structure: O=C(N[C@@H]1CCCSC1)c1ccccc1

35
C11H23N
H -2.5602 0.0323 -0.9484
C -0.4711 1.9745 2.3534
H 3.2318 -1.4795 -0.7335
C -1.5751 -0.3037 -0.6286
H 0.2945 -0.6769 2.3543
H -1.2972 -1.3650 2.0267
C 0.6671 0.5363 -0.1228
H 1.2584 0.3360 0.7690
H 0.9523 -1.5371 -3.6358
C -0.8318 0.7579 0.2022
C 0.7314 -0.6286 -1.1211
H 1.0918 1.4200 -0.6013
C 3.1126 -0.5490 -1.3127
C -0.7778 -0.4936 2.4245
H -0.7388 2.0496 3.4085
H -1.0300 -0.4162 3.4832
C -1.1850 0.7904 1.7015
H -3.0218 1.8885 1.3347
H -0.8885 -1.5135 -2.3190
H -3.2476 0.1403 1.4474
H 1.8672 -2.5892 -2.5346
H -0.7510 2.9101 1.8659
H -1.7155 -1.2171 -0.0467
H -0.6508 0.2293 -2.5158
H 3.1742 0.2922 -0.6263
C -2.6932 0.9863 1.8540
H 3.9401 -0.4767 -2.0165
H 0.8057 -1.5791 -0.5574
N 1.8550 -0.5177 -2.0407
H 2.7144 -1.5079 -3.6590
C -0.6374 -0.5925 -1.7950
H 0.6124 1.8721 2.2901
H -2.9603 1.0872 2.9070
C 1.8418 -1.5968 -3.0139
H -1.1178 1.7376 -0.1930

Structure: CN(C)[C@@H]1CC[C@@H](C(C)(C)C)C1

32
C8H20O3Si
H -0.7172 3.1064 1.5812
H -0.2147 -1.0201 2.6278
H -2.2807 0.5763 -1.5393
C -0.8464 2.4579 0.7123
C -0.7298 -0.0881 2.3994
H 2.4383 0.3698 1.6131
H -3.1008 -0.9669 -1.2083
O 0.1608 0.7880 -1.6436
H -0.4249 -0.4891 -3.1787
H -2.6194 0.0857 0.1346
H 2.1399 -0.6536 -0.7519
C -2.3425 -0.2721 -0.8587
C 0.0577 -0.2006 -0.6320
H -1.9156 2.3140 0.5615
H -1.7692 -0.3357 2.1830
O 0.1458 -3.0776 0.4757
C 1.2015 -1.2107 -0.7215
H 2.1440 -2.8502 0.2764
O -1.1209 -0.9914 -0.8318
H 2.3152 1.7668 0.5404
H -0.7214 0.5304 3.2993
C 1.2669 -2.2186 0.4170
H 1.2996 -0.0520 -3.1764
H 1.1048 -1.7625 -1.6588
H 1.9004 1.9229 2.2464
H -0.6068 -2.5745 0.1447
C 1.8479 1.2564 1.3837
Si 0.0652 0.8536 0.9934
H -0.4481 2.9727 -0.1610
H 1.3985 -1.7003 1.3722
C 0.2903 0.3085 -2.9762
H 0.0815 1.1551 -3.6240

Structure: COC(CCO)(OC)[Si](C)(C)C

14
C3H8N2O
N 0.8879 0.5979 1.2053
H -1.6875 1.1077 0.9579
H -1.5452 -0.2761 2.0454
O 1.8934 0.0053 1.5245
C -1.4645 0.0427 1.0080
H -0.7651 -0.2876 -1.5613
H 0.2151 -1.2773 0.5532
H -2.2099 -0.4951 0.4242
H 1.5267 -1.0510 -1.6106
H 2.0557 0.4395 -1.2417
C 0.0361 0.2104 -1.0137
N 1.2961 -0.0686 -1.6734
C -0.0793 -0.2299 0.4537
H -0.1592 1.2820 -1.0715

Structure: C[C@@H](CN)N=O

20
C6H8F3NO2
H -3.4627 -1.2531 -1.4281
C -1.5378 -0.4232 -0.8868
H -0.8242 -0.5640 1.1510
H 1.9570 0.8306 -1.3924
F 3.1638 1.4183 0.3378
C -2.6789 -1.4106 -0.6901
C -0.4362 -0.6532 0.1363
O 1.2755 0.1659 -1.2570
H -1.1230 -0.5226 -1.8890
H -2.3275 -2.4376 -0.7880
H -3.1234 -1.3026 0.2992
C 0.2714 1.7130 0.2167
H -1.9141 0.5976 -0.7966
N -0.1217 2.7927 0.3382
H -0.0075 -1.6501 0.0271
O 1.6513 -0.0782 1.0306
C 2.6491 0.7561 1.3872
F 3.6077 0.0380 1.9364
F 2.2556 1.6698 2.2654
C 0.7257 0.3133 0.0018

Structure: CCC[C@@](O)(C#N)OC(F)(F)F

19
C6H8O4S
S -1.7585 -2.0802 -2.4349
H 1.1304 2.9593 2.0849
C -1.4396 -1.6959 0.2862
C 1.5494 2.7927 1.0970
H -2.8762 -2.4663 -1.8059
C 0.4474 0.7559 0.8361
H 0.8319 -1.7755 -1.4179
C 0.3404 -0.8715 -1.0612
H 0.6842 -0.0245 -1.6493
C 0.6155 -0.6988 0.4394
O -0.3701 -1.4855 1.0992
H 2.5689 3.1542 1.0430
O -0.6109 1.2779 1.0633
C -1.1707 -1.0582 -1.0689
H 0.9245 3.2816 0.3547
H 1.5945 -1.0576 0.7397
O 1.6260 1.3843 0.8270
H -1.6807 -0.0950 -1.0696
O -2.4065 -2.2970 0.6374

Structure: COC(=O)[C@@H]1C[C@@H](S)C(=O)O1